Geometry and vibrations (calculated, isolated molecules, Å, at the energy minimum)

N#CN1C=CNC=C1, C5H5N3:

13
N#CN1C=CNC=C1
N 0.610 -0.617 -0.648
C -1.446 -0.243 0.494
C 0.444 1.082 1.013
H -1.370 1.198 1.928
H 2.071 0.913 -0.346
H 0.814 1.951 1.530
N -0.776 0.536 1.459
C 1.259 -1.133 -1.691
H -1.269 -1.429 -1.263
C 1.129 0.536 0.010
H -2.507 -0.377 0.617
C -0.795 -0.813 -0.518
N 1.836 -1.603 -2.584

Vibrational wavenumbers, cm⁻¹: 52, 149, 166, 429, 467, 483, 555, 575, 582, 670, 696, 700, 769, 885, 894, 972, 1028, 1074, 1163, 1218, 1278, 1300, 1356, 1454, 1475, 1704, 1767, 2281, 3240, 3242, 3264, 3265, 3617
Zero-point energy: 2.651 eV
Entropy at 298.15 K (vibrations below 60 cm^-1 counted as 60): 347.6 J/(mol K)
Rotational constants (GHz): 5.781, 1.575, 1.247

CC[C@@H](Cc1ccccc1)N=O, C10H13NO:

25
CC[C@@H](Cc1ccccc1)N=O
C -2.790 -1.473 1.483
H -2.112 -3.303 0.588
H -0.680 -2.179 -1.073
C -2.054 -2.224 0.572
H 3.230 1.460 1.597
H 1.511 -0.700 -0.937
C -1.160 -0.197 -0.405
O 2.684 0.184 -2.730
C -1.246 -1.589 -0.363
C 1.567 1.116 0.255
H -1.847 1.627 0.488
C 1.219 0.351 -1.013
H 3.711 1.215 -0.079
C 3.009 0.897 0.692
H -0.511 1.533 -1.492
H 1.379 2.178 0.076
C -1.902 0.546 0.511
C -2.713 -0.086 1.449
H -0.398 0.023 -2.388
H 0.883 0.797 1.042
C -0.258 0.475 -1.404
H -3.422 -1.965 2.208
H -3.284 0.506 2.151
H 3.194 -0.157 0.897
N 1.989 0.965 -2.127

Vibrational wavenumbers, cm⁻¹: 32, 43, 53, 70, 106, 199, 228, 254, 306, 340, 388, 411, 440, 504, 576, 610, 629, 711, 761, 768, 824, 851, 860, 924, 940, 958, 988, 1006, 1019, 1032, 1050, 1080, 1095, 1122, 1139, 1174, 1200, 1228, 1237, 1284, 1313, 1328, 1344, 1361, 1370, 1391, 1423, 1487, 1488, 1496, 1509, 1513, 1534, 1586, 1633, 1654, 3039, 3041, 3043, 3048, 3088, 3096, 3117, 3124, 3170, 3172, 3187, 3197, 3208
Zero-point energy: 5.728 eV
Entropy at 298.15 K (vibrations below 60 cm^-1 counted as 60): 455.7 J/(mol K)
Rotational constants (GHz): 1.842, 0.494, 0.456

CP(C)CC(=O)/N=C/C=O, C6H10NO2P:

20
CP(C)CC(=O)/N=C/C=O
C 0.545 1.293 -0.533
H -0.957 -0.360 1.562
C -1.370 0.647 1.506
H -2.135 -2.407 -2.107
H 1.493 1.803 -0.694
O -0.998 -3.317 -3.519
N -0.315 -0.920 -1.101
C -1.161 -2.552 -2.599
H -1.800 0.906 2.474
H 0.941 -1.866 -2.476
H 0.903 1.557 3.247
H -2.168 0.661 0.766
C 1.232 1.382 2.222
P -0.112 1.921 1.101
C -0.051 -1.731 -2.045
H -0.165 1.588 -1.303
O 1.736 -0.740 -0.086
H 2.121 1.987 2.047
H 1.488 0.330 2.098
C 0.775 -0.181 -0.559

Vibrational wavenumbers, cm⁻¹: 33, 45, 64, 133, 154, 166, 178, 206, 214, 243, 256, 319, 341, 418, 539, 572, 662, 706, 728, 784, 815, 843, 867, 922, 932, 954, 974, 1042, 1108, 1143, 1200, 1262, 1324, 1329, 1339, 1387, 1453, 1460, 1466, 1478, 1480, 1682, 1753, 1766, 2987, 3033, 3035, 3071, 3098, 3120, 3125, 3131, 3134, 3137
Zero-point energy: 4.191 eV
Entropy at 298.15 K (vibrations below 60 cm^-1 counted as 60): 460.2 J/(mol K)
Rotational constants (GHz): 2.649, 0.499, 0.463